**Conformers of CC(C)COC(=O)NCC(C)(C)C, calculated (gas phase, atoms numbered as in the SMILES, hydrogens last, ±0.4 kJ/mol)**

conformer  shape                                                                                      ΔE (kJ/mol)
1          C1-C2-C4-O5 177°; C2-C4-O5-C6 -82°; C4-O5-C6-O7 -3°; O5-C6-N8-C9 -179°; C6-N8-C9-C10 100°  0.00
2          C1-C2-C4-O5 62°; C2-C4-O5-C6 -178°; C4-O5-C6-O7 0°; O5-C6-N8-C9 -179°; C6-N8-C9-C10 100°   1.74
3          C1-C2-C4-O5 63°; C2-C4-O5-C6 -173°; C4-O5-C6-O7 1°; O5-C6-N8-C9 -177°; C6-N8-C9-C10 100°   1.75
4          C1-C2-C4-O5 -62°; C2-C4-O5-C6 104°; C4-O5-C6-O7 4°; O5-C6-N8-C9 -178°; C6-N8-C9-C10 -102°  2.32
5          C1-C2-C4-O5 -64°; C2-C4-O5-C6 175°; C4-O5-C6-O7 -1°; O5-C6-N8-C9 176°; C6-N8-C9-C10 -101°  3.22